Calculated conformers of OCCn1cnc2cc(OCSc3cocn3)ccc21 (isolated molecules, atoms numbered as in the SMILES, hydrogens last, machine-learned potential, ±0.1 kcal/mol)

conformer: shape, energy above the lowest (kcal/mol)
- 1: H21-O1-C2-C3 79°; O1-C2-C3-N4 66°; C2-C3-N4-C5 -82°; C8-C9-O10-C11 60°; C9-O10-C11-S12 65°, 0.00
- 2: H21-O1-C2-C3 -78°; O1-C2-C3-N4 -179°; C2-C3-N4-C5 97°; C8-C9-O10-C11 58°; C9-O10-C11-S12 64°, 0.02
- 3: H21-O1-C2-C3 71°; O1-C2-C3-N4 -63°; C2-C3-N4-C5 99°; C8-C9-O10-C11 6°; C9-O10-C11-S12 175°, 0.03
- 4: H21-O1-C2-C3 -65°; O1-C2-C3-N4 66°; C2-C3-N4-C5 92°; C8-C9-O10-C11 -176°; C9-O10-C11-S12 71°, 0.08
- 5: H21-O1-C2-C3 -66°; O1-C2-C3-N4 65°; C2-C3-N4-C5 93°; C8-C9-O10-C11 8°; C9-O10-C11-S12 173°, 0.33